# Bonds broken and formed (calculated, gas phase, 298.15 K, bond dissociation enthalpies in kJ/mol, ±3 kJ/mol)

CC(=O)OCOC(=O)NCc1ccccc1 + hydrogen ([H][H]) → aminomethylbenzene (NCc1ccccc1) + CC(=O)OCOC=O
Broken: N-C in CC(=O)OCOC(=O)NCc1ccccc1 428.1, H-H in hydrogen ([H][H]) 435.4
Formed: N-H in aminomethylbenzene (NCc1ccccc1) 418.4, C-H in CC(=O)OCOC=O 414.0
ΔH = 863.5 - 832.4 = 31.1 kJ/mol